## Geometry and vibrations of C#C/C=C(/c1ccncc1)C1CC1, C12H11N (computed, gas phase, Å, at the energy minimum)

24
C#C/C=C(/c1ccncc1)C1CC1 C12H11N
C -2.6119 -2.0138 2.4857
C -2.1203 -1.5309 1.4930
C -1.5912 -0.9861 0.2919
C -0.5248 -0.1610 0.2412
C -0.0668 0.3807 -1.0542
C 0.5772 1.6165 -1.1247
C 0.9725 2.1101 -2.3612
N 0.7947 1.4637 -3.5156
C 0.1947 0.2720 -3.4415
C -0.2464 -0.3032 -2.2586
C 0.1767 0.2775 1.4807
C 1.6715 0.1451 1.5820
C 0.7814 -0.7461 2.3992
H -3.0344 -2.4321 3.3651
H -2.1172 -1.2420 -0.6187
H 0.7656 2.1913 -0.2298
H 1.4616 3.0734 -2.4280
H 0.0678 -0.2541 -4.3789
H -0.6982 -1.2846 -2.2792
H -0.2584 1.1436 1.9648
H 2.1820 -0.2987 0.7398
H 2.2175 0.9286 2.0847
H 0.6971 -1.7799 2.1014
H 0.7095 -0.5701 3.4610

Frequencies (harmonic, cm-1): 43, 62, 84, 103, 130, 199, 238, 257, 335, 387, 411, 421, 457, 515, 620, 626, 646, 658, 676, 740, 754, 800, 824, 832, 880, 887, 902, 961, 981, 986, 1004, 1009, 1059, 1063, 1083, 1092, 1111, 1126, 1133, 1202, 1226, 1244, 1251, 1290, 1327, 1358, 1424, 1446, 1474, 1515, 1530, 1593, 1641, 1647, 2153, 3142, 3145, 3155, 3172, 3174, 3176, 3201, 3207, 3232, 3248, 3462
Zero-point energy: 5.253 eV
Entropy at 298.15 K (vibrations below 60 cm^-1 counted as 60): 448.8 J/(mol K)
Rotational constants (GHz): 1.597, 0.512, 0.416